Bond dissociation enthalpy by substituent (computed, gas phase, 298.15 K, machine-learned potential, ±0.5 kcal/mol)

{"substituent": "dimethylamino", "molecule": "CN(C)c1ccc2ccoc2c1", "product": "CN(C)c1c[c]c2ccoc2c1 + [H]", "bond_dissociation_enthalpy_kcal_per_mol": 113.0}
{"substituent": "tert-butyl", "molecule": "CC(C)(C)c1ccc2ccoc2c1", "product": "CC(C)(C)c1c[c]c2ccoc2c1 + [H]", "bond_dissociation_enthalpy_kcal_per_mol": 113.1}
{"substituent": "cyclopropyl", "molecule": "c1cc2ccc(C3CC3)cc2o1", "product": "[c]1cc(C2CC2)cc2occc12 + [H]", "bond_dissociation_enthalpy_kcal_per_mol": 113.2}
{"substituent": "methyl", "molecule": "Cc1ccc2ccoc2c1", "product": "Cc1c[c]c2ccoc2c1 + [H]", "bond_dissociation_enthalpy_kcal_per_mol": 113.2}
{"substituent": "amino", "molecule": "Nc1ccc2ccoc2c1", "product": "Nc1c[c]c2ccoc2c1 + [H]", "bond_dissociation_enthalpy_kcal_per_mol": 113.2}
{"substituent": "bromo", "molecule": "Brc1ccc2ccoc2c1", "product": "Brc1c[c]c2ccoc2c1 + [H]", "bond_dissociation_enthalpy_kcal_per_mol": 113.6}
{"substituent": "chloro", "molecule": "Clc1ccc2ccoc2c1", "product": "Clc1c[c]c2ccoc2c1 + [H]", "bond_dissociation_enthalpy_kcal_per_mol": 113.7}
{"substituent": "methoxycarbonyl", "molecule": "COC(=O)c1ccc2ccoc2c1", "product": "COC(=O)c1c[c]c2ccoc2c1 + [H]", "bond_dissociation_enthalpy_kcal_per_mol": 113.7}

{"substituent": "2-thienyl", "molecule": "CC(=O)OC(CC(F)(F)F)c1cccs1", "product": "CC(=O)O[CH]c1cccs1 + [CH2]C(F)(F)F", "bond_dissociation_enthalpy_kcal_per_mol": 76.9}
{"substituent": "4-methoxyphenyl", "molecule": "COc1ccc(C(CC(F)(F)F)OC(C)=O)cc1", "product": "COc1ccc([CH]OC(C)=O)cc1 + [CH2]C(F)(F)F", "bond_dissociation_enthalpy_kcal_per_mol": 79.2}
{"substituent": "methoxycarbonyl", "molecule": "COC(=O)C(CC(F)(F)F)OC(C)=O", "product": "COC(=O)[CH]OC(C)=O + [CH2]C(F)(F)F", "bond_dissociation_enthalpy_kcal_per_mol": 84.8}
{"substituent": "cyclopropyl", "molecule": "CC(=O)OC(CC(F)(F)F)C1CC1", "product": "CC(=O)O[CH]C1CC1 + [CH2]C(F)(F)F", "bond_dissociation_enthalpy_kcal_per_mol": 89.8}
{"substituent": "methyl", "molecule": "CC(=O)OC(C)CC(F)(F)F", "product": "C[CH]OC(C)=O + [CH2]C(F)(F)F", "bond_dissociation_enthalpy_kcal_per_mol": 90.7}
{"substituent": "H", "molecule": "CC(=O)OCCC(F)(F)F", "product": "[CH2]OC(C)=O + [CH2]C(F)(F)F", "bond_dissociation_enthalpy_kcal_per_mol": 91.6}

{"substituent": "methylsulfonyl", "molecule": "CC(C)(C=O)CS(C)(=O)=O", "product": "[CH3] + C[C](C=O)CS(C)(=O)=O", "bond_dissociation_enthalpy_kcal_per_mol": 73.9}
{"substituent": "isopropyl", "molecule": "CC(C)CC(C)(C)C=O", "product": "C[C](C=O)CC(C)C + [CH3]", "bond_dissociation_enthalpy_kcal_per_mol": 75.1}
{"substituent": "carbamoyl", "molecule": "CC(C)(C=O)CC(N)=O", "product": "[CH3] + C[C](C=O)CC(N)=O", "bond_dissociation_enthalpy_kcal_per_mol": 75.5}
{"substituent": "phenyl", "molecule": "CC(C)(C=O)Cc1ccccc1", "product": "[CH3] + C[C](C=O)Cc1ccccc1", "bond_dissociation_enthalpy_kcal_per_mol": 76.1}
{"substituent": "H", "molecule": "CC(C)(C)C=O", "product": "[CH3] + C[C](C)C=O", "bond_dissociation_enthalpy_kcal_per_mol": 76.4}
{"substituent": "methyl", "molecule": "CCC(C)(C)C=O", "product": "CC[C](C)C=O + [CH3]", "bond_dissociation_enthalpy_kcal_per_mol": 76.6}
{"substituent": "ethynyl", "molecule": "C#CCC(C)(C)C=O", "product": "C#CC[C](C)C=O + [CH3]", "bond_dissociation_enthalpy_kcal_per_mol": 79.1}
{"substituent": "fluoro", "molecule": "CC(C)(C=O)CF", "product": "[CH3] + C[C](C=O)CF", "bond_dissociation_enthalpy_kcal_per_mol": 79.3}